Geometry (computed, gas phase, Å, at the energy minimum):

17
C6H6N4O
O 1.1703 1.4608 -2.0788
C 0.9616 -0.5252 -0.6795
H 0.5533 -1.0754 -1.5305
N -0.3784 1.2486 0.3172
H -2.9403 1.1819 2.3001
N -0.6401 -3.5038 0.5269
C -0.8455 -2.3761 0.6847
H 0.5505 1.9689 -1.5469
H 1.5596 -1.2389 -0.1070
N -1.3780 1.6875 1.0814
N -2.0336 -0.5416 1.6005
C -1.0396 -0.9557 0.8353
H 2.6778 0.1723 -1.7387
C -0.1763 -0.0579 0.1778
C -2.1455 0.7893 1.6838
C 1.8466 0.6038 -1.1857
H 2.2575 1.1614 -0.3405
SMILES: N#Cc1ncnnc1CCO

23
C4H11N6OP
N 0.9183 1.7517 -0.8624
H 0.7474 2.7227 -1.0892
H -0.2332 -0.1404 -1.7910
P 1.0511 -1.0809 1.0297
C 0.0721 -2.5877 1.3347
C 0.0544 1.2874 0.2165
H 1.5338 -2.2003 -1.0937
H -0.6885 -2.3834 2.0854
O -2.8034 3.3394 -0.3741
C -1.2779 1.9676 0.0857
N -1.4841 3.0827 -0.5433
H 2.8080 -2.4604 0.1189
H 2.7200 -0.9229 -0.7411
H 0.4456 1.5213 1.2121
N -0.6397 -0.6637 -1.0202
N -3.3557 2.3084 0.3834
C 2.1243 -1.7268 -0.3099
N -2.4445 1.4928 0.6572
H -0.4025 -2.9255 0.4137
H 0.7326 -3.3698 1.7095
H -1.6428 -0.5232 -1.0255
N -0.1231 -0.1447 0.1959
H 1.8878 1.6557 -0.5922
SMILES: CP(C)N(N)[C@@H](N)c1nnon1

16
C5H6N2O3
C -0.2340 -0.6100 1.0551
O 1.2023 2.5326 -1.3392
H 0.8536 3.4274 -1.2607
H -0.9896 -1.5948 2.7845
N 2.9762 -0.3155 -1.5024
H 0.0143 -1.5891 -0.8466
H -1.2232 -2.5045 1.2671
C 1.8988 0.0454 -1.2745
C -0.2746 -0.6088 -0.4703
O -0.8779 2.0391 -0.6057
C -1.2234 -1.5171 1.7281
C 0.2241 1.7117 -0.9536
H -2.2236 -1.0989 1.6079
N 0.6202 0.3850 -1.0333
O 0.5442 0.0919 1.6506
H -1.2872 -0.3945 -0.8072
SMILES: CC(=O)CN(C#N)C(=O)O

25
C11H8N2O4
C 2.3942 -0.5250 1.0029
C 1.5158 1.6162 -0.5399
O -2.4073 0.3937 -1.8026
O -1.5618 -1.3417 0.0608
C -0.6239 -2.0597 0.7807
H 2.7315 -1.3574 1.6051
C 1.3431 -0.7030 0.1058
C 2.5701 1.7851 0.3604
O -0.8153 -2.5630 1.8404
H -4.4514 1.2634 -2.3584
C -3.6116 -0.5120 0.0974
H 1.2949 -2.8324 0.4020
H 3.8253 0.8498 1.8293
H 0.0756 0.2523 -1.3446
H 1.1801 2.4536 -1.1337
C 0.9064 0.3772 -0.6634
C 3.0107 0.7115 1.1338
C -3.4209 0.2443 -1.1779
H -4.5790 -0.4331 0.5721
N -2.7777 -1.2509 0.7222
O -4.6045 0.7752 -1.5391
C 3.1984 3.0678 0.4948
N 3.7037 4.1040 0.6064
H 0.4393 -2.2681 -1.0484
C 0.6643 -2.0476 -0.0059
SMILES: N#Cc1ccc(CC(=O)O/N=C\C(=O)O)cc1